## Computed electron affinities of radicals (gas phase, 298.15 K, ±0.02 eV)

radical: anion; electron affinity (eV)
[NH]C1(N)CCCCO1: [NH-]C1(N)CCCCO1; 1.281
[NH]C1(O)CCC2CCC21: [NH-]C1(O)CCC2CCC21; 1.502
NC1([O])CCC2CCC21: NC1([O-])CCC2CCC21; 2.216
NC1(CSC2=CN=C[N]2)OCCC1C=O: NC1(CSc2cnc[n-]2)OCCC1C=O; 2.775
NC1(CSc2cnc[nH]2)OCC[C]1C=O: NC1(CSc2cnc[nH]2)OCC[C-]1C=O; 2.861